# Calculated vibrations (gas phase, harmonic)

## CC(=O)N[C@@]1(C(N)=O)CSCO[C@@H]1NCc1ccncn1, C12H17N5O3S

Frequencies (harmonic, cm-1): 19, 37, 44, 52, 75, 80, 97, 112, 123, 130, 156, 168, 195, 266, 270, 298, 317, 337, 348, 358, 372, 377, 402, 420, 448, 473, 518, 538, 575, 587, 596, 620, 640, 682, 687, 699, 709, 730, 744, 788, 799, 817, 837, 876, 878, 941, 960, 973, 981, 1007, 1013, 1018, 1026, 1059, 1062, 1093, 1096, 1109, 1135, 1141, 1169, 1179, 1182, 1221, 1246, 1268, 1275, 1282, 1297, 1317, 1341, 1345, 1367, 1368, 1401, 1421, 1432, 1442, 1471, 1476, 1486, 1490, 1495, 1508, 1519, 1538, 1602, 1629, 1631, 1730, 1747, 3034, 3036, 3052, 3068, 3069, 3129, 3130, 3133, 3141, 3160, 3170, 3192, 3199, 3535, 3541, 3559, 3709
Zero-point energy: 191.0 kcal/mol
Entropy at 298.15 K (vibrations below 60 cm^-1 counted as 60): 610.5 J/(mol K)
Rotational constants (GHz): 0.482, 0.227, 0.212

## COC(=O)Cc1c(C(=O)OC)cccc1N(C)c1ccn[nH]1, C15H17N3O4

Frequencies (harmonic, cm-1): 26, 33, 40, 50, 65, 80, 100, 128, 133, 140, 162, 168, 179, 193, 206, 226, 235, 269, 277, 288, 312, 345, 356, 380, 426, 458, 495, 521, 542, 577, 595, 611, 652, 683, 692, 710, 729, 769, 772, 780, 803, 840, 855, 883, 885, 928, 933, 946, 968, 1002, 1021, 1042, 1050, 1058, 1101, 1119, 1130, 1154, 1167, 1178, 1185, 1186, 1187, 1206, 1221, 1223, 1238, 1263, 1271, 1292, 1316, 1330, 1339, 1376, 1382, 1451, 1460, 1475, 1478, 1480, 1493, 1496, 1496, 1498, 1504, 1507, 1508, 1519, 1523, 1621, 1633, 1639, 1767, 1776, 2997, 3065, 3067, 3087, 3097, 3142, 3145, 3149, 3150, 3181, 3182, 3182, 3202, 3227, 3250, 3275, 3615
Zero-point energy: 195.6 kcal/mol
Entropy at 298.15 K (vibrations below 60 cm^-1 counted as 60): 627.7 J/(mol K)
Rotational constants (GHz): 0.487, 0.198, 0.165

## CC/C=C/C=N/c1ccc(OC)cc1, C12H15NO

Frequencies (harmonic, cm-1): 36, 44, 59, 87, 127, 149, 167, 206, 246, 254, 273, 320, 331, 334, 422, 430, 462, 497, 541, 555, 625, 652, 728, 744, 769, 820, 843, 856, 861, 914, 949, 969, 985, 1016, 1027, 1032, 1083, 1108, 1110, 1125, 1183, 1183, 1196, 1213, 1237, 1276, 1286, 1296, 1320, 1330, 1334, 1382, 1394, 1424, 1450, 1480, 1480, 1506, 1508, 1515, 1518, 1545, 1624, 1654, 1663, 1702, 3020, 3022, 3025, 3043, 3049, 3087, 3117, 3124, 3130, 3157, 3185, 3192, 3196, 3204, 3220
Zero-point energy: 153.3 kcal/mol
Entropy at 298.15 K (vibrations below 60 cm^-1 counted as 60): 493.7 J/(mol K)
Rotational constants (GHz): 3.348, 0.199, 0.191

## CC/C=C/C=N\c1ccc(OC)cc1, C12H15NO

Frequencies (harmonic, cm-1): 26, 48, 53, 81, 128, 134, 184, 215, 230, 263, 279, 311, 328, 370, 417, 427, 496, 520, 560, 572, 638, 672, 721, 743, 756, 821, 838, 851, 860, 911, 945, 965, 971, 1014, 1028, 1032, 1084, 1104, 1107, 1122, 1167, 1183, 1184, 1212, 1221, 1279, 1283, 1296, 1325, 1329, 1334, 1386, 1416, 1429, 1448, 1478, 1479, 1506, 1508, 1515, 1518, 1544, 1624, 1657, 1663, 1697, 3018, 3022, 3043, 3049, 3085, 3101, 3117, 3125, 3129, 3156, 3184, 3194, 3199, 3205, 3219
Zero-point energy: 153.5 kcal/mol
Entropy at 298.15 K (vibrations below 60 cm^-1 counted as 60): 493.6 J/(mol K)
Rotational constants (GHz): 1.208, 0.319, 0.275

## CC(=O)N[C@@H]1N[C@@H]2CCC[C@H](NC(=O)c3ccccc3)C[C@H]2N1, C17H24N4O2

Frequencies (harmonic, cm-1): 16, 27, 30, 32, 43, 71, 74, 86, 119, 142, 166, 170, 186, 206, 266, 275, 280, 309, 328, 354, 391, 407, 410, 414, 438, 458, 463, 482, 501, 524, 549, 552, 606, 625, 635, 678, 697, 703, 723, 728, 785, 806, 815, 847, 863, 868, 885, 900, 925, 938, 948, 980, 994, 995, 1012, 1012, 1017, 1021, 1030, 1050, 1053, 1061, 1068, 1083, 1100, 1102, 1109, 1126, 1155, 1166, 1173, 1175, 1192, 1198, 1202, 1231, 1247, 1253, 1279, 1291, 1302, 1329, 1333, 1347, 1350, 1359, 1367, 1376, 1379, 1385, 1386, 1402, 1404, 1419, 1422, 1442, 1456, 1479, 1480, 1488, 1490, 1491, 1496, 1507, 1524, 1529, 1560, 1629, 1652, 1723, 1726, 2985, 3010, 3020, 3028, 3035, 3039, 3053, 3058, 3073, 3075, 3084, 3093, 3100, 3140, 3151, 3177, 3187, 3197, 3207, 3213, 3529, 3581, 3650, 3653
Zero-point energy: 254.0 kcal/mol
Entropy at 298.15 K (vibrations below 60 cm^-1 counted as 60): 636.8 J/(mol K)
Rotational constants (GHz): 0.378, 0.142, 0.114